## Proton affinities of CC(C)(C)C1CC(C(=O)O)CCC1=O (computed, gas phase, 298.15 K, ±0.03 eV)

ion formed: atom, proton affinity (eV)
CC(C)(C)C1CC(C(=O)O)CCC1=[OH+]: O, 8.991
CC(C)(C)C1CC(C(O)=[OH+])CCC1=O: O, 8.274